**Geometry and vibrations of c1cnc2cc3nnccc3cc2c1, C11H7N3, computed (isolated molecules, Å, at the energy minimum)**

Vibrational wavenumbers, cm⁻¹: 91, 116, 233, 250, 251, 381, 391, 404, 472, 485, 512, 555, 610, 614, 641, 685, 770, 774, 795, 800, 824, 832, 895, 926, 936, 965, 969, 987, 999, 1001, 1032, 1108, 1147, 1176, 1207, 1247, 1261, 1289, 1306, 1373, 1386, 1429, 1446, 1454, 1502, 1555, 1585, 1614, 1654, 1667, 3162, 3169, 3183, 3188, 3210, 3217, 3220
Zero-point energy: 412 kJ/mol
Entropy at 298.15 K (vibrations below 60 cm^-1 counted as 60): 395.4 J/(mol K)
Rotational constants (GHz): 2.213, 0.468, 0.387

21
c1cnc2cc3nnccc3cc2c1
C -0.9882 0.4758 -0.1967
C -2.2383 1.0989 -0.4816
N 2.5764 -1.4225 0.8755
C 2.4119 -0.1976 -1.6142
H 4.4213 -0.9245 -1.7342
H 2.3991 0.2643 -2.5920
H -3.7659 0.3565 2.4351
C 0.0720 0.4776 -1.1005
C -2.9801 0.3911 1.6898
N 3.5892 -1.4505 0.0810
H -0.0384 0.9653 -2.0613
N -1.8591 -0.1948 2.0048
H -2.3798 1.5932 -1.4336
C 0.3573 -0.7892 1.4010
H 0.4737 -1.2759 2.3580
C -0.8438 -0.1663 1.0756
C -3.2254 1.0576 0.4514
H -4.1872 1.5168 0.2759
C 3.5157 -0.8444 -1.1523
C 1.4137 -0.7853 0.4904
C 1.2759 -0.1463 -0.7721